**Torsional energies (calculated, gas phase, the rest relaxed at each angle, atoms numbered as in the SMILES, hydrogens last, from a machine-learned potential, ±0.4 kJ/mol)**

**C=C[C@@H](C)N**

C1-C2-C3-C4 angle (degrees)	torsional energy (kJ/mol)
0	8.0
30	9.7
60	10.4
90	3.6
120	0.0
150	5.1
180	14.1
210	9.7
240	1.9
270	4.7
300	12.9
330	12.8

**Clc1ccc(-c2ccccc2)s1**

C4-C5-C6-C7 angle (degrees)	torsional energy (kJ/mol)
0	1.3
30	0.0
60	4.7
90	9.9
120	4.6
150	0.0
180	1.3
210	0.0
240	4.6
270	9.9
300	4.7
330	0.0

**CS(=O)(=O)C[SiH3]**

C1-S2-C5-Si6 angle (degrees)	torsional energy (kJ/mol)
0	13.9
30	8.8
60	3.7
90	3.2
120	7.8
150	2.0
180	0.0
210	2.0
240	7.8
270	3.2
300	3.7
330	8.8

**C=C/C=C(/C)O**

C1-C2-C3-C4 angle (degrees)	torsional energy (kJ/mol)
0	10.1
30	13.1
60	21.4
90	27.7
120	20.8
150	6.3
180	0.0
210	6.3
240	20.8
270	27.7
300	21.4
330	13.1

**N/C=C/C=O**

C2-C3-C4-O5 angle (degrees)	torsional energy (kJ/mol)
0	5.4
30	11.9
60	31.0
90	49.8
120	31.2
150	8.2
180	0.0
210	8.2
240	31.2
270	49.8
300	31.0
330	11.9